# Electron affinities of radicals (calculated, gas phase, 298.15 K, machine-learned potential, ±1.9 kJ/mol)

radical: anion; electron affinity (kJ/mol)
C#CCCC(C)C[NH]: C#CCCC(C)C[NH-]; 94
C#CCCC(C)[NH]: C#CCCC(C)[NH-]; 100
C#CCC[C](C)C=O: C#CCC[C-](C)C=O; 171
C#CC(C)CC[S]: C#CC(C)CC[S-]; 213
[C]#CCCC(C)CC: [C-]#CCCC(C)CC; 281
[C]#CCCC(C)N(C)C: [C-]#CCCC(C)N(C)C; 282
[C]#CCCC(C)C=C: [C-]#CCCC(C)C=C; 284
[C]#CCCC(C)C1CC1: [C-]#CCCC(C)C1CC1; 286
[C]#CCCC(C)CN: [C-]#CCCC(C)CN; 287
[C]#CCCC(C)N: [C-]#CCCC(C)N; 292
[C]#CCCC(C)C#C: [C-]#CCCC(C)C#C; 295
[C]#CC(C)CCC#C: [C-]#CC(C)CCC#C; 296
[C]#CC(C)CCF: [C-]#CC(C)CCF; 299
[C]#CC(C)CCSC: [C-]#CC(C)CCSC; 303
[C]#CC(C)CCS: [C-]#CC(C)CCS; 306
[C]#CCCC(C)C=O: [C-]#CCCC(C)C=O; 307
[C]#CC(C)CC[N+](=O)[O-]: [C-]#CC(C)CC[N+](=O)[O-]; 324